Reaction enthalpies from bond strengths, calculated (isolated molecules, 298.15 K, bond dissociation enthalpies in kJ/mol, from a machine-learned potential, ±2 kJ/mol)

CCC(F)CC(C)(C)C + [H][H] → F + CCCCC(C)(C)C: ΔH -69.3 kJ/mol
  broken: F-C in CCC(F)CC(C)(C)C 476.7, H-H in [H][H] 435.4
  formed: F-H in F 570.3, C-H in CCCCC(C)(C)C 411.1

COC(C)=NCSC + OO → CSCN=C(C)O + COO: ΔH -18.4 kJ/mol
  broken: C-O in COC(C)=NCSC 407.1, O-O in OO 209.5
  formed: C-O in CSCN=C(C)O 450.7, O-O in COO 184.3